## Computed conformers (gas phase, atoms numbered as in the SMILES, hydrogens last, machine-learned potential, ±0.1 kcal/mol)

### C[Si@](CO)(CNC(=O)c1cccc2cn[nH]c12)c1cnc(Cl)s1

conformer: shape | relative energy (kcal/mol)
1: C1-Si2-C3-O4 172°; Si2-C3-O4-H29 40°; C1-Si2-C5-N6 -131°; Si2-C5-N6-C7 -65°; C5-N6-C7-O8 -17°; hydrogen bond O4-H···O8 1.84 Å; hydrogen bond N16-H···O8 2.21 Å | 0.00
2: C1-Si2-C3-O4 170°; Si2-C3-O4-H29 43°; C1-Si2-C5-N6 -135°; Si2-C5-N6-C7 -66°; C5-N6-C7-O8 -14°; hydrogen bond O4-H···O8 1.83 Å; hydrogen bond N16-H···O8 2.22 Å | 0.12
3: C1-Si2-C3-O4 58°; Si2-C3-O4-H29 -177°; C1-Si2-C5-N6 -172°; Si2-C5-N6-C7 -83°; C5-N6-C7-O8 -6°; hydrogen bond N16-H···O8 2.18 Å | 3.04
4: C1-Si2-C3-O4 60°; Si2-C3-O4-H29 -174°; C1-Si2-C5-N6 -62°; Si2-C5-N6-C7 91°; C5-N6-C7-O8 2°; hydrogen bond N16-H···O8 2.18 Å | 3.81
5: C1-Si2-C3-O4 64°; Si2-C3-O4-H29 -175°; C1-Si2-C5-N6 -168°; Si2-C5-N6-C7 -143°; C5-N6-C7-O8 2°; hydrogen bond N16-H···O8 2.18 Å | 3.94

### C[Si@](CO)(CS(C)(=O)=O)c1nnccc1[C@@H](Cl)Cc1cnccn1

1: C1-Si2-C3-O4 -173°; Si2-C3-O4-H30 77°; C1-Si2-C5-S6 79°; Si2-C5-S6-C7 -171°; C1-Si2-C10-N11 117°; hydrogen bond O4-H···O8 1.96 Å | 0.00
2: C1-Si2-C3-O4 166°; Si2-C3-O4-H30 33°; C1-Si2-C5-S6 -176°; Si2-C5-S6-C7 105°; C1-Si2-C10-N11 75°; hydrogen bond O4-H···O8 1.92 Å | 0.91
3: C1-Si2-C3-O4 -153°; Si2-C3-O4-H30 72°; C1-Si2-C5-S6 68°; Si2-C5-S6-C7 -75°; C1-Si2-C10-N11 9°; hydrogen bond O4-H···O9 1.96 Å | 1.47
4: C1-Si2-C3-O4 169°; Si2-C3-O4-H30 -52°; C1-Si2-C5-S6 -177°; Si2-C5-S6-C7 -76°; C1-Si2-C10-N11 -121°; hydrogen bond O4-H···N11 1.98 Å | 3.40
5: C1-Si2-C3-O4 -65°; Si2-C3-O4-H30 -85°; C1-Si2-C5-S6 160°; Si2-C5-S6-C7 171°; C1-Si2-C10-N11 -94°; hydrogen bond O4-H···O9 1.96 Å | 3.52

### C[Si@](CO)(CS)c1ncc(Cl)cc1[N+](=O)[O-]

1: C1-Si2-C3-O4 -173°; Si2-C3-O4-H22 -63°; C1-Si2-C5-S6 74°; Si2-C5-S6-H25 65°; C1-Si2-C7-N8 -130°; hydrogen bond O4-H···N8 2.14 Å | 0.00
2: C1-Si2-C3-O4 -65°; Si2-C3-O4-H22 175°; C1-Si2-C5-S6 -159°; Si2-C5-S6-H25 -50°; C1-Si2-C7-N8 -105° | 1.16
3: C1-Si2-C3-O4 94°; Si2-C3-O4-H22 -180°; C1-Si2-C5-S6 65°; Si2-C5-S6-H25 -60°; C1-Si2-C7-N8 19° | 1.76
4: C1-Si2-C3-O4 147°; Si2-C3-O4-H22 177°; C1-Si2-C5-S6 57°; Si2-C5-S6-H25 172°; C1-Si2-C7-N8 100° | 1.79
5: C1-Si2-C3-O4 92°; Si2-C3-O4-H22 179°; C1-Si2-C5-S6 -55°; Si2-C5-S6-H25 -33°; C1-Si2-C7-N8 21° | 2.22

### C[Si@](COC(F)(F)F)(CB(O)O)c1nnno1

1: C1-Si2-C3-O4 -68°; Si2-C3-O4-C5 175°; C3-O4-C5-F6 58°; C1-Si2-C9-B10 169°; Si2-C9-B10-O11 -105°; hydrogen bond O12-H···N14 2.05 Å | 0.00
2: C1-Si2-C3-O4 -66°; Si2-C3-O4-C5 179°; C3-O4-C5-F6 179°; C1-Si2-C9-B10 -53°; Si2-C9-B10-O11 96° | 0.28
3: C1-Si2-C3-O4 -66°; Si2-C3-O4-C5 -174°; C3-O4-C5-F6 178°; C1-Si2-C9-B10 73°; Si2-C9-B10-O11 -71° | 2.63
4: C1-Si2-C3-O4 -63°; Si2-C3-O4-C5 -180°; C3-O4-C5-F6 -61°; C1-Si2-C9-B10 -157°; Si2-C9-B10-O11 -47° | 2.95
5: C1-Si2-C3-O4 -158°; Si2-C3-O4-C5 171°; C3-O4-C5-F6 179°; C1-Si2-C9-B10 89°; Si2-C9-B10-O11 -40° | 3.81

### C[Si@](CS)(C[N+](=O)[O-])[C@]1(Cl)SCC[C@@H]1Cl

1: C1-Si2-C3-S4 174°; Si2-C3-S4-H21 71°; C1-Si2-C5-N6 82°; Si2-C5-N6-O7 103°; C1-Si2-C9-Cl10 -73° | 0.00
2: C1-Si2-C3-S4 -49°; Si2-C3-S4-H21 67°; C1-Si2-C5-N6 179°; Si2-C5-N6-O7 -84°; C1-Si2-C9-Cl10 59° | 0.25
3: C1-Si2-C3-S4 -39°; Si2-C3-S4-H21 -156°; C1-Si2-C5-N6 179°; Si2-C5-N6-O7 -84°; C1-Si2-C9-Cl10 57° | 0.80
4: C1-Si2-C3-S4 43°; Si2-C3-S4-H21 64°; C1-Si2-C5-N6 -64°; Si2-C5-N6-O7 -98°; C1-Si2-C9-Cl10 42° | 1.83
5: C1-Si2-C3-S4 -38°; Si2-C3-S4-H21 -72°; C1-Si2-C5-N6 64°; Si2-C5-N6-O7 89°; C1-Si2-C9-Cl10 53° | 1.99

### C[Si@](CS)(C[N+](=O)[O-])[C@@]1(Cl)SCC[C@H]1Cl

1: C1-Si2-C3-S4 -64°; Si2-C3-S4-H21 -76°; C1-Si2-C5-N6 179°; Si2-C5-N6-O7 -77°; C1-Si2-C9-Cl10 -167° | 0.00
2: C1-Si2-C3-S4 -50°; Si2-C3-S4-H21 65°; C1-Si2-C5-N6 -176°; Si2-C5-N6-O7 -80°; C1-Si2-C9-Cl10 -163° | 0.54
3: C1-Si2-C3-S4 -60°; Si2-C3-S4-H21 -77°; C1-Si2-C5-N6 174°; Si2-C5-N6-O7 -85°; C1-Si2-C9-Cl10 67° | 0.68
4: C1-Si2-C3-S4 -50°; Si2-C3-S4-H21 -166°; C1-Si2-C5-N6 -58°; Si2-C5-N6-O7 -93°; C1-Si2-C9-Cl10 -178° | 1.00
5: C1-Si2-C3-S4 -37°; Si2-C3-S4-H21 -74°; C1-Si2-C5-N6 79°; Si2-C5-N6-O7 -85°; C1-Si2-C9-Cl10 72° | 1.08